Conformers of C#CC/C=N\COC(C)=O (computed, isolated molecules, atoms numbered as in the SMILES, hydrogens last, machine-learned potential, ±0.1 kcal/mol)

conformer	shape	ΔE (kcal/mol)
1	C2-C3-C4-N5 -70°; C4-N5-C6-O7 -131°; N5-C6-O7-C8 78°; C6-O7-C8-C9 -176°	0.00
2	C2-C3-C4-N5 176°; C4-N5-C6-O7 160°; N5-C6-O7-C8 -78°; C6-O7-C8-C9 175°	0.42
3	C2-C3-C4-N5 -104°; C4-N5-C6-O7 176°; N5-C6-O7-C8 179°; C6-O7-C8-C9 180°	1.95
4	C2-C3-C4-N5 -153°; C4-N5-C6-O7 -57°; N5-C6-O7-C8 -179°; C6-O7-C8-C9 177°	1.99
5	C2-C3-C4-N5 -155°; C4-N5-C6-O7 -55°; N5-C6-O7-C8 -178°; C6-O7-C8-C9 -180°	2.02